# Bonds broken and formed (calculated, gas phase, 298.15 K, bond dissociation enthalpies in kcal/mol, machine-learned potential, ±0.5 kcal/mol)

C#CCC(C)C(=O)OC + chlorine (ClCl) -> C#CC(Cl)C(C)C(=O)OC + hydrogen chloride (Cl); broken C-H in C#CCC(C)C(=O)OC 89.9, Cl-Cl in chlorine (ClCl) 57.8; formed C-Cl in C#CC(Cl)C(C)C(=O)OC 71.0, H-Cl in hydrogen chloride (Cl) 103.0; ΔH 147.7 - 174.0 = -26.3 kcal/mol